Electron affinities of radicals (computed, gas phase, 298.15 K, from a machine-learned potential, ±0.5 kcal/mol):

radical: anion; electron affinity (kcal/mol)
CC(C)[CH]S(=O)(=O)NCF: CC(C)[CH-]S(=O)(=O)NCF; 48.2
CC(C)CS(=O)(=O)[N]CF: CC(C)CS(=O)(=O)[N-]CF; 81.6
CCC(C[NH])Cc1ccc(F)cc1: CCC(C[NH-])Cc1ccc(F)cc1; 26.7
NCSC(=O)[CH]c1ccncc1: NCSC(=O)[CH-]c1ccncc1; 64.4
CC(C)N1C[C](S(C)(=O)=O)CC1=O: CC(C)N1C[C-](S(C)(=O)=O)CC1=O; 52.2
[CH2]S(=O)(=O)C1CC(=O)N(C(C)C)C1: [CH2-]S(=O)(=O)C1CC(=O)N(C(C)C)C1; 59.7
CC(C)N1CC(S(C)(=O)=O)[CH]C1=O: CC(C)N1CC(S(C)(=O)=O)[CH-]C1=O; 54.3
CC([CH]C=O)c1ccncc1: CC([CH-]C=O)c1ccncc1; 51.5
[NH]C(C(=O)OC[N+](=O)[O-])C1CC1: [NH-]C(C(=O)OC[N+](=O)[O-])C1CC1; 35.9
N[C](C(=O)OC[N+](=O)[O-])C1CC1: N[C-](C(=O)OC[N+](=O)[O-])C1CC1; 36.7